Geometry (calculated, isolated molecules, Å, at the energy minimum)

15
C4H4F3NO3
F 1.997 -0.984 -0.878
C 0.746 0.964 -0.460
O -2.562 -1.377 0.306
H -0.793 -0.650 2.260
O -2.173 0.758 0.222
H -0.183 -1.562 0.857
N -1.875 -0.395 0.503
F -0.023 -0.940 -1.623
H -0.097 1.514 -0.876
C -0.570 -0.606 1.198
H 1.614 1.615 -0.408
O 0.951 1.050 1.900
C 1.057 -0.178 -1.390
C 0.414 0.529 0.956
F 1.496 0.263 -2.565
SMILES: O=C(C[N+](=O)[O-])CC(F)(F)F

37
C10H19ClFN3O2S
H -2.815 -1.883 0.022
C 0.452 0.206 -0.679
H -1.964 0.675 -3.446
H 4.090 -1.169 -0.419
H -3.472 -0.130 1.449
H 3.264 1.127 0.288
H 0.316 -0.661 -1.322
H -0.784 1.690 0.232
C -0.907 0.847 -0.445
F 1.260 -2.579 -0.090
C 1.605 1.072 -1.248
H 1.863 0.913 -2.292
H -1.217 2.375 -1.743
N -1.146 0.690 -2.854
H -0.418 1.181 -3.362
C 2.047 -1.549 0.377
C 2.562 0.474 -0.217
Cl 1.402 2.833 -1.040
H -2.962 -0.803 -1.376
C -2.879 0.592 0.886
H 2.805 -1.196 -1.648
H -0.205 -0.703 3.882
C 1.350 -0.192 0.532
H -2.487 1.336 1.578
H 0.490 -1.927 2.783
H 2.520 -1.870 1.304
H -0.934 -0.964 2.250
N -1.771 -0.100 0.243
O 0.335 1.542 2.238
C -2.276 -1.172 -0.604
H -1.460 -1.699 -1.091
N -1.493 1.407 -1.664
C 3.046 -0.944 -0.616
C -0.023 -0.971 2.843
S 1.034 0.289 2.210
H -3.535 1.087 0.161
O 2.306 0.176 2.874
SMILES: CN(C)[C@H](NN)[C@H]1[C@@H](Cl)[C@@H]2C[C@H](F)[C@]12S(C)(=O)=O

37
C10H19ClFN3O2S
H -0.483 -1.178 -2.629
H 1.356 2.627 -0.105
H 3.965 0.065 0.392
H -2.706 1.971 1.187
H 3.004 -0.990 -1.211
H -2.600 -0.964 2.044
C -1.409 -1.697 -2.401
H 2.828 2.800 0.843
C 3.277 0.240 1.233
C -0.791 0.392 1.978
Cl 0.076 -0.815 2.955
C -3.071 0.971 0.957
H -4.121 0.897 1.221
H 1.210 -0.993 0.583
H -2.279 -1.132 -2.722
H -0.428 1.516 0.152
H 3.061 -0.711 1.717
O -2.765 -2.543 -0.362
C 1.081 0.004 0.170
H -3.506 -0.065 -0.926
N 2.035 0.880 0.843
C 2.289 2.137 0.168
C -0.318 0.489 0.506
C -2.722 0.539 -0.471
H -1.432 -2.696 -2.832
H -0.798 1.313 2.552
O -0.289 -2.624 -0.238
N 1.166 -0.145 -1.277
H 1.772 -1.987 -1.585
H 3.798 0.876 1.949
S -1.488 -1.953 -0.657
N 2.150 -1.061 -1.754
C -2.143 -0.144 1.503
H 1.326 0.742 -1.735
H 2.898 2.024 -0.742
F -2.376 1.538 -1.354
C -1.566 -0.324 0.048
SMILES: CN(C)[C@H](NN)[C@@H]1[C@H](Cl)[C@H]2C[C@@H](F)[C@@]12S(C)(=O)=O

23
C8H13NO
H 1.025 2.255 4.829
H -1.006 -3.133 -2.881
C -1.584 -1.283 -2.005
H -2.275 0.316 -0.838
H 1.525 0.581 4.225
C -1.424 -0.297 -1.109
N 0.366 -1.703 -3.507
H -2.572 -1.395 -2.440
C 0.899 1.945 2.748
H 1.483 0.102 1.849
H 0.876 -0.926 -3.104
C -0.523 -2.242 -2.480
C -0.152 0.005 -0.414
C 1.056 1.059 1.552
C -0.273 0.831 0.847
H -0.989 0.338 1.511
O 0.929 -0.373 -0.830
H -0.738 1.783 0.573
H 1.754 1.504 0.842
C 1.161 1.575 4.000
H 0.536 2.951 2.560
H -0.171 -1.343 -4.286
H 0.097 -2.550 -1.642
SMILES: C=CCCC(=O)/C=C\CN